Geometry, calculated (gas phase, Å, at the energy minimum)

24
C10H11ClO2
O -2.50 -0.94 0.94
C 2.13 0.78 -0.01
C 2.53 2.35 -1.94
H -4.04 0.33 1.10
C -0.01 -0.42 -1.31
H -0.84 -0.88 -1.82
H 0.26 -2.62 1.20
H 2.91 3.05 -1.21
H 3.37 1.96 -2.51
C 0.37 -0.88 -0.05
H 0.38 0.97 -2.90
H 1.89 2.90 -2.64
H -3.01 0.21 2.58
O -1.23 -1.27 2.79
H 1.73 -0.60 1.58
C -1.39 -1.38 1.60
C 1.44 -0.26 0.59
C -3.47 -0.32 1.75
H 2.95 1.24 0.50
C 0.69 0.62 -1.92
Cl -4.58 -1.52 2.44
H -0.94 -2.57 -0.10
C -0.41 -1.98 0.63
C 1.76 1.24 -1.28

Structure: Cc1ccc(CC(=O)OCCl)cc1

20
C7H10O3
H 0.94 -2.56 0.82
H 0.13 2.11 0.52
H -1.93 -0.08 0.11
O -1.98 2.59 -1.12
C 1.09 -0.50 0.19
H -1.52 -0.03 -2.51
H -0.01 -0.55 2.04
H 1.85 0.16 -0.25
H 1.32 0.60 2.08
C -0.42 1.25 0.90
C -1.11 0.54 -0.26
O -1.96 0.85 -2.50
C -0.07 -0.45 -0.77
O -0.18 -1.09 -1.80
C -1.71 1.44 -1.32
H 2.55 -1.87 1.01
H 1.96 -2.31 -0.60
H -1.13 1.61 1.65
C 0.54 0.18 1.45
C 1.67 -1.89 0.36

Structure: C[C@@H]1CC[C@@H](C(=O)O)C1=O

12
C2H7NO2
C -0.81 -0.72 -0.87
N 0.92 0.79 1.29
C 1.10 0.43 -0.08
H 1.53 -0.58 -0.13
O -0.07 0.46 -0.90
H -0.17 -1.58 -1.02
H -1.53 -0.64 -1.69
H 0.58 1.74 1.37
H 0.26 0.18 1.74
H -2.13 -0.26 0.46
O -1.47 -0.95 0.36
H 1.79 1.13 -0.54

Structure: NCOCO

19
C8H9NO
H -0.34 -1.64 0.64
H -0.08 2.88 -2.64
C -1.05 -0.82 -1.67
N 0.09 -3.16 2.94
C -0.43 1.86 -2.54
H -0.02 1.26 -3.34
H -1.32 -1.83 -1.40
C -0.36 -0.05 -0.80
C 0.67 -0.03 1.50
O 0.64 2.07 -0.45
H 2.05 -0.71 2.98
C 0.00 1.35 -1.19
C 0.49 -2.08 2.90
H 1.02 0.99 1.41
C 0.98 -0.70 2.81
H -1.35 -0.47 -2.64
H -1.52 1.84 -2.63
H 0.54 -0.14 3.63
C -0.00 -0.62 0.50

Structure: C=C(/C=C/CC#N)C(C)=O